## Geometry and vibrations (calculated, gas phase, Å, at the energy minimum)

### COc1ccnc(Br)c1, C6H6BrNO

Vibrational wavenumbers, cm⁻¹: 104, 150, 157, 222, 275, 317, 322, 451, 457, 559, 613, 707, 735, 847, 853, 878, 988, 1000, 1078, 1086, 1141, 1183, 1215, 1264, 1302, 1342, 1414, 1476, 1509, 1516, 1517, 1605, 1636, 3034, 3107, 3170, 3190, 3222, 3245
Zero-point energy: 69.9 kcal/mol
Entropy at 298.15 K (vibrations below 60 cm^-1 counted as 60): 381.0 J/(mol K)
Rotational constants (GHz): 2.168, 0.650, 0.501

15
COc1ccnc(Br)c1
C -0.2309 0.3368 -0.2670
H 0.7340 -1.0482 -2.3473
H 0.9463 0.4537 -3.2739
C -1.4242 0.6862 1.7681
H -1.7808 1.8090 -0.0308
H -2.1751 1.2008 2.3516
O -0.0538 0.7004 -1.5506
N -0.7432 -0.2766 2.4163
C -1.2126 1.0277 0.4502
Br 1.1392 -2.2652 2.6080
C 0.9537 0.0176 -2.2817
C 0.1689 -0.9034 1.7122
H 1.2582 -1.2391 -0.1078
H 1.9322 0.1634 -1.8238
C 0.4882 -0.6631 0.3765

### CNc1cccc(/C=N/[C@H]2CNC[C@@H]3CCCCC[C@H]32)c1, C18H27N3

Vibrational wavenumbers, cm⁻¹: 16, 32, 45, 69, 93, 107, 124, 142, 187, 196, 216, 243, 250, 264, 286, 300, 310, 327, 344, 358, 371, 406, 422, 450, 453, 481, 496, 500, 533, 596, 617, 628, 649, 700, 705, 771, 790, 798, 804, 826, 839, 868, 872, 886, 898, 915, 932, 952, 974, 987, 991, 994, 1001, 1008, 1010, 1037, 1060, 1088, 1100, 1103, 1108, 1114, 1132, 1148, 1155, 1165, 1179, 1183, 1186, 1198, 1214, 1217, 1238, 1261, 1278, 1284, 1303, 1306, 1312, 1327, 1332, 1339, 1347, 1354, 1359, 1370, 1378, 1390, 1392, 1396, 1403, 1409, 1418, 1429, 1443, 1468, 1487, 1488, 1490, 1492, 1497, 1497, 1502, 1505, 1509, 1524, 1533, 1545, 1637, 1659, 1700, 2904, 2920, 2941, 2981, 2986, 2998, 3007, 3008, 3015, 3018, 3030, 3046, 3051, 3054, 3060, 3066, 3071, 3077, 3078, 3082, 3137, 3150, 3184, 3208, 3215, 3543, 3620
Zero-point energy: 269.4 kcal/mol
Entropy at 298.15 K (vibrations below 60 cm^-1 counted as 60): 590.2 J/(mol K)
Rotational constants (GHz): 0.578, 0.145, 0.132

48
CNc1cccc(/C=N/[C@H]2CNC[C@@H]3CCCCC[C@H]32)c1
H -1.0832 1.6759 -3.2418
N -2.0501 2.6767 -1.6969
C 0.1737 1.6473 -1.4943
C -1.3791 -3.5832 0.1551
H -1.3914 1.9075 0.6842
H -1.3175 4.5066 -0.8643
H 1.1192 1.5534 -2.0513
C 0.6930 1.9744 3.0711
H 2.1638 2.7040 1.0236
H 0.1507 4.3267 1.6344
C -0.8918 2.8474 0.4365
H 1.0534 -7.0221 0.0561
H -2.2926 -3.8024 0.6907
C -0.5027 -4.6292 -0.1398
H 2.0344 -7.3824 -1.3565
H -2.7123 3.1008 -2.3311
C 1.0314 1.1016 1.8625
C -0.7157 3.6624 1.7197
C -0.8328 2.3370 -2.4118
C 0.9604 -3.0571 -1.2186
N -0.3049 0.3437 -1.0824
H -0.3255 3.2246 -2.8252
C 0.0824 -2.0227 -0.9267
H 0.3125 -7.0016 -1.5510
H 2.1517 1.2716 0.0320
H -0.7496 -5.6333 0.1713
H -1.5866 4.3116 1.8458
C 1.2211 -6.7629 -0.9886
C -0.5926 2.7882 2.9660
H 1.3827 -0.5463 -1.8850
H -1.4486 2.1072 2.9849
H 0.8288 3.4653 -0.6443
C -1.1032 -2.2842 -0.2298
H 2.1892 -5.1730 -1.8986
C 1.5142 1.9067 0.6531
H 1.8340 0.4217 2.1559
H 0.1817 0.4720 1.5889
H 1.8825 -2.8427 -1.7484
H 1.5330 2.6549 3.2450
C 0.4329 -0.6569 -1.3434
H 0.6232 1.3414 3.9586
C -1.7945 3.5560 -0.5660
N 1.6097 -5.3746 -1.1027
H -1.7764 -1.4682 -0.0131
C 0.4341 2.5184 -0.2541
C 0.6836 -4.3754 -0.8296
H -2.7489 3.7978 -0.0966
H -0.6770 3.4152 3.8566

### Cc1cccc(NC(=O)Cc2ccccc2)c1, C15H15NO

Vibrational wavenumbers, cm⁻¹: 13, 19, 27, 42, 48, 75, 130, 205, 208, 254, 307, 324, 337, 409, 410, 444, 450, 525, 539, 542, 573, 619, 628, 632, 676, 703, 714, 761, 787, 788, 852, 864, 889, 925, 933, 936, 956, 972, 983, 991, 1009, 1015, 1019, 1032, 1050, 1065, 1100, 1122, 1173, 1184, 1187, 1200, 1204, 1231, 1256, 1285, 1325, 1330, 1332, 1352, 1364, 1417, 1464, 1472, 1488, 1496, 1500, 1523, 1534, 1584, 1631, 1646, 1654, 1659, 1747, 3040, 3063, 3108, 3111, 3130, 3167, 3173, 3174, 3179, 3189, 3199, 3200, 3210, 3238, 3603
Zero-point energy: 165.7 kcal/mol
Entropy at 298.15 K (vibrations below 60 cm^-1 counted as 60): 524.0 J/(mol K)
Rotational constants (GHz): 0.978, 0.240, 0.207

32
Cc1cccc(NC(=O)Cc2ccccc2)c1
H 1.2489 2.9943 1.4196
C -1.8054 -0.8340 -2.7564
H -0.2899 0.3944 0.5871
C -0.0479 -0.7259 -1.1142
H 1.9202 -0.3666 2.8152
H -0.6920 4.3889 2.0344
C -1.6406 2.8448 3.1862
C 0.4640 2.5835 2.0418
N 0.3751 -0.1994 0.1194
C -1.0270 -1.6839 -3.5361
H 1.7123 -1.8635 -1.5447
C -0.4545 0.7500 3.2907
C 1.1039 -2.9580 -3.9508
H -0.3868 -0.2709 3.6445
C 0.5651 1.2647 2.4888
H 1.8009 -2.3713 -4.5503
C 1.7204 0.4024 2.0684
O 2.5077 -0.9999 0.3089
H 1.6912 -3.6314 -3.3297
C 1.5805 -0.3397 0.7379
C 0.7320 -1.5797 -1.8912
H -1.9287 0.3030 -0.9400
H -2.4899 3.4555 3.4570
C -1.3225 -0.3550 -1.5500
H -2.7929 -0.5459 -3.0883
H 0.4987 -3.5544 -4.6309
H -2.3286 1.1208 4.2646
H 2.6324 0.9920 1.9764
C 0.2427 -2.0598 -3.1075
H -1.4092 -2.0578 -4.4764
C -1.5499 1.5334 3.6390
C -0.6299 3.3692 2.3866

### CC(=O)O/N=C/C1CC1, C6H9NO2

Vibrational wavenumbers, cm⁻¹: 21, 53, 84, 105, 128, 234, 250, 315, 452, 465, 503, 594, 659, 781, 839, 865, 897, 935, 949, 983, 1000, 1024, 1059, 1068, 1084, 1135, 1206, 1214, 1223, 1251, 1312, 1405, 1420, 1476, 1482, 1488, 1514, 1692, 1844, 3067, 3106, 3144, 3150, 3154, 3182, 3203, 3239, 3252
Zero-point energy: 90.8 kcal/mol
Entropy at 298.15 K (vibrations below 60 cm^-1 counted as 60): 412.3 J/(mol K)
Rotational constants (GHz): 6.199, 0.616, 0.588

18
CC(=O)O/N=C/C1CC1
H -1.1687 1.9690 2.2888
H 0.2552 -3.9305 -0.7490
O 0.3029 -1.6053 -2.8893
C 0.0143 0.4842 0.3526
H -1.3472 -3.6975 -1.4364
H -0.0644 -0.1285 1.2494
C -0.5936 2.6037 1.6314
C 0.0036 -2.1125 -1.8512
H 1.4877 3.3668 1.5013
C 0.1312 1.9368 0.4867
H 0.0050 -4.1265 -2.5047
O -0.1433 -1.4459 -0.6649
H 0.2004 2.4753 -0.4458
N 0.0051 -0.0409 -0.8084
H -1.0259 3.5724 1.4379
C 0.8950 2.4819 1.6697
H 1.3250 1.7655 2.3534
C -0.2824 -3.5681 -1.6214

### CC(=O)O/N=C\C1CC1, C6H9NO2

Vibrational wavenumbers, cm⁻¹: 42, 59, 119, 128, 191, 264, 269, 309, 490, 550, 569, 581, 667, 780, 838, 842, 885, 916, 947, 962, 981, 1033, 1060, 1068, 1086, 1140, 1208, 1213, 1222, 1270, 1330, 1397, 1408, 1472, 1477, 1483, 1514, 1702, 1832, 3074, 3150, 3152, 3152, 3155, 3183, 3233, 3239, 3254
Zero-point energy: 91.3 kcal/mol
Entropy at 298.15 K (vibrations below 60 cm^-1 counted as 60): 401.5 J/(mol K)
Rotational constants (GHz): 4.740, 0.734, 0.672

18
CC(=O)O/N=C\C1CC1
H -0.8934 3.3059 -0.5342
C 0.7239 -2.5299 1.1569
O -0.5188 0.6319 -1.0906
H 0.3004 -2.4338 2.1454
H 0.3437 0.1035 1.9394
H 0.5164 -3.4633 0.6585
C 0.7459 -1.2898 0.2897
H -2.3915 2.4578 -0.2370
O -1.3289 1.4267 -2.9618
N -0.3946 0.9042 0.2943
H 0.5950 -1.4194 -0.7683
C 0.2184 -0.0559 0.8730
H 2.4789 -1.2905 1.6867
H 2.7101 -2.3094 0.1946
C 2.0209 -1.8491 0.8843
C -1.1959 1.6002 -1.7846
H -2.2191 3.4298 -1.7257
C -1.7115 2.7812 -1.0206